Calculated bond lengths and angles of C[C@@H](N)c1ccc(C#N)cc1 (gas phase, atoms numbered as in the SMILES, hydrogens last):

| bond | length (Å) |
| --- | --- |
| C1-C2 | 1.524 |
| C2-N3 | 1.461 |
| C2-C4 | 1.511 |
| C4:C5 | 1.394 |
| C5:C6 | 1.387 |
| C6:C7 | 1.395 |
| C7-C8 | 1.434 |
| C8#N9 | 1.158 |
| C7:C10 | 1.396 |
| C10:C11 | 1.387 |
| C11:C4 | 1.395 |
| C1-H12 | 1.088 |
| C1-H13 | 1.091 |
| C1-H14 | 1.089 |
| C2-H15 | 1.097 |
| N3-H16 | 1.012 |
| N3-H17 | 1.011 |
| C5-H18 | 1.082 |
| C6-H19 | 1.080 |
| C10-H20 | 1.080 |
| C11-H21 | 1.080 |

| angle | value (degrees) |
| --- | --- |
| C1-C2-N3 | 108.5 |
| C1-C2-C4 | 110.3 |
| N3-C2-C4 | 110.1 |
| C2-C4-C5 | 120.0 |
| C2-C4-C11 | 120.8 |
| C5-C4-C11 | 119.1 |
| C4-C5-C6 | 121.0 |
| C5-C6-C7 | 119.5 |
| C6-C7-C8 | 120.0 |
| C6-C7-C10 | 120.1 |
| C8-C7-C10 | 120.0 |
| C7-C8-N9 | 179.9 |
| C7-C10-C11 | 119.8 |
| C10-C11-C4 | 120.6 |